## Enthalpies of isomers of C9H16N4O4S (computed, gas phase, 298.15 K, ±0.03 eV)

{"isomer": "CC(=O)Nc1c[nH]c(OCS(=O)(=O)NC(C)C)n1", "relative_enthalpy_ev": 0.000}
{"isomer": "C=CC[C@H](COC)[C@H](n1cnnn1)S(=O)(=O)CO", "relative_enthalpy_ev": 3.358}